**Effects of one substituent (calculated, gas phase, 298.15 K, ±0.6 kcal/mol)**

**Bond dissociation enthalpy**

substituent,molecule,product,bond dissociation enthalpy (kcal/mol)
methoxy,COCC(=O)OC(C)CCc1ccccc1,COCC(=O)O[CH]CCc1ccccc1 + [CH3],89.6
dimethylphosphino,CC(CCc1ccccc1)OC(=O)CP(C)C,[CH3] + CP(C)CC(=O)O[CH]CCc1ccccc1,90.0
2-oxopropyl,CC(=O)CCC(=O)OC(C)CCc1ccccc1,CC(=O)CCC(=O)O[CH]CCc1ccccc1 + [CH3],90.1
ethyl,CCCC(=O)OC(C)CCc1ccccc1,CCCC(=O)O[CH]CCc1ccccc1 + [CH3],90.1
H,CC(=O)OC(C)CCc1ccccc1,CC(=O)O[CH]CCc1ccccc1 + [CH3],90.4
2-hydroxyethyl,CC(CCc1ccccc1)OC(=O)CCCO,[CH3] + O=C(CCCO)O[CH]CCc1ccccc1,90.8
bromo,CC(CCc1ccccc1)OC(=O)CBr,[CH3] + O=C(CBr)O[CH]CCc1ccccc1,90.9
difluoromethyl,CC(CCc1ccccc1)OC(=O)CC(F)F,[CH3] + O=C(CC(F)F)O[CH]CCc1ccccc1,91.1

**Deprotonation enthalpy**

substituent,molecule,product,deprotonation enthalpy (kcal/mol)
methylsulfonyl,CC(C)CC(=O)NCS(C)(=O)=O,CC(C)[CH-]C(=O)NCS(C)(=O)=O,358.0
cyano,CC(C)CC(=O)NCC#N,CC(C)[CH-]C(=O)NCC#N,363.0
carbamoyl,CC(C)CC(=O)NCC(N)=O,CC(C)[CH-]C(=O)NCC(N)=O,363.2
fluoro,CC(C)CC(=O)NCF,CC(C)[CH-]C(=O)NCF,367.3
acetoxy,CC(=O)OCNC(=O)CC(C)C,CC(=O)OCNC(=O)[CH-]C(C)C,368.0
acetyl,CC(=O)CNC(=O)CC(C)C,CC(=O)CNC(=O)[CH-]C(C)C,368.4
tert-butyl,CC(C)CC(=O)NCC(C)(C)C,CC(C)[CH-]C(=O)NCC(C)(C)C,374.6
methyl,CCNC(=O)CC(C)C,CCNC(=O)[CH-]C(C)C,375.5

**Proton affinity**

substituent,molecule,product,proton affinity (kcal/mol)
cyano,N#CCNc1cccc(Cl)c1,N#CC[NH2+]c1cccc(Cl)c1,201.1
fluoro,FCNc1cccc(Cl)c1,FC[NH2+]c1cccc(Cl)c1,202.4
methylsulfonyl,CS(=O)(=O)CNc1cccc(Cl)c1,CS(=O)(=O)C[NH2+]c1cccc(Cl)c1,206.6
formyl,O=CCNc1cccc(Cl)c1,O=CC[NH2+]c1cccc(Cl)c1,211.4
H,CNc1cccc(Cl)c1,C[NH2+]c1cccc(Cl)c1,213.6
ethyl,CCCNc1cccc(Cl)c1,CCC[NH2+]c1cccc(Cl)c1,217.7
amino,NCNc1cccc(Cl)c1,NC[NH2+]c1cccc(Cl)c1,218.2
aminomethyl,NCCNc1cccc(Cl)c1,NCC[NH2+]c1cccc(Cl)c1,223.4